Computed positions (Å), a relaxed molecule. Atoms in the order of the SMILES, hydrogens last

Positions:
C1 0.708 -3.044 -1.177
C2 -0.047 -1.771 -1.473
O3 -0.961 -1.748 -2.268
C4 0.386 -0.548 -0.690
C5 -0.029 0.785 -1.351
C6 -0.952 1.485 -0.338
C7 -0.161 2.316 0.675
C8 0.964 1.499 1.313
C9 0.486 0.118 1.762
C10 -0.356 -0.561 0.679
C11 -1.588 0.293 0.379
H12 0.176 -3.897 -1.585
H13 1.695 -2.979 -1.637
H14 0.860 -3.167 -0.104
H15 1.464 -0.617 -0.525
H16 -0.578 0.565 -2.265
H17 0.836 1.396 -1.609
H18 -1.690 2.113 -0.836
H19 0.258 3.201 0.191
H20 -0.846 2.671 1.450
H21 1.772 1.379 0.586
H22 1.395 2.041 2.156
H23 -0.123 0.210 2.665
H24 1.346 -0.506 2.018
H25 -0.615 -1.573 0.994
H26 -2.130 0.574 1.283
H27 -2.269 -0.236 -0.288

Bonds of each atom but hydrogen, with their lengths:
C1: C2 1.509, H12 1.085, H13 1.091, H14 1.091
C2: C1 1.509, O3 1.212, C4 1.515
O3: C2 1.212
C4: C2 1.515, C5 1.545, C10 1.557, H15 1.093
C5: C4 1.545, C6 1.539, H16 1.089, H17 1.090
C6: C5 1.539, C7 1.530, C11 1.530, H18 1.090
C7: C6 1.530, C8 1.530, H19 1.092, H20 1.094
C8: C7 1.530, C9 1.529, H21 1.094, H22 1.091
C9: C8 1.529, C10 1.531, H23 1.093, H24 1.093
C10: C4 1.557, C9 1.531, C11 1.529, H25 1.091
C11: C6 1.530, C10 1.529, H26 1.091, H27 1.090

Double bond: C2=O3

SMILES: CC(=O)[C@H]1C[C@@H]2CCC[C@H]1C2